## Bond dissociation enthalpies, calculated (gas phase, 298.15 K, from a machine-learned potential, ±0.5 kcal/mol)

### CCc1occc1F

bond: radicals formed | bond dissociation enthalpy (kcal/mol)
C-F: CCc1[c]cco1 + [F] | 127.4
C-H: CCc1oc[c]c1F + [H] | 121.2
C-H: CCc1o[c]cc1F + [H] | 119.6
C-C: [CH2]C + Fc1[c]occ1 | 114.2
C-H: [CH2]Cc1occc1F + [H] | 102.3
C-H: C[CH]c1occc1F + [H] | 84.2
C-C: [CH3] + [CH2]c1occc1F | 74.3

### C=CCNC(=O)OCC

C-H: [CH]=CCNC(=O)OCC + [H] | 111.1
C-H: C=[C]CNC(=O)OCC + [H] | 109.4
N-H: C=CC[N]C(=O)OCC + [H] | 107.7
C-H: [CH2]COC(=O)NCC=C + [H] | 102.8
C-N: C=CC[NH] + CCO[C]=O | 101.5
C-O: C=CCN[C]=O + CC[O] | 99.4
C-H: C=CCNC(=O)O[CH]C + [H] | 97.7
C-C: [CH]=C + [CH2]NC(=O)OCC | 94.0
C-C: [CH2]OC(=O)NCC=C + [CH3] | 90.0
C-O: C=CCNC([O])=O + [CH2]C | 89.4
C-N: [CH2]C=C + CCOC([NH])=O | 81.0
C-H: C=C[CH]NC(=O)OCC + [H] | 79.1

### ONC1(F)CCCC1

C-F: ON[C]1CCCC1 + [F] | 114.6
C-H: ONC1(F)[CH]CCC1 + [H] | 98.5
C-H: ONC1(F)C[CH]CC1 + [H] | 97.0
N-H: O[N]C1(F)CCCC1 + [H] | 85.3
O-H: [O]NC1(F)CCCC1 + [H] | 77.9
C-N: [NH]O + F[C]1CCCC1 | 75.8
N-O: [OH] + [NH]C1(F)CCCC1 | 62.8

### CSCN(C)C(=O)CN

N-H: CSCN(C)C(=O)C[NH] + [H] | 99.8
C-H: [CH2]SCN(C)C(=O)CN + [H] | 94.1
C-H: [CH2]N(CSC)C(=O)CN + [H] | 93.1
C-H: CS[CH]N(C)C(=O)CN + [H] | 91.8
C-N: C[N]CSC + NC[C]=O | 90.9
C-N: CSC[N]C(=O)CN + [CH3] | 89.1
C-N: [CH2]SC + C[N]C(=O)CN | 83.2
C-N: [CH2]C(=O)N(C)CSC + [NH2] | 82.9
C-H: CSCN(C)C(=O)[CH]N + [H] | 80.6
C-C: CSCN(C)[C]=O + [CH2]N | 78.7
C-S: [CH3] + CN(C[S])C(=O)CN | 74.7
C-S: C[S] + [CH2]N(C)C(=O)CN | 66.3

### NCc1csc(Br)n1

C-H: NCc1[c]sc(Br)n1 + [H] | 118.3
N-H: [NH]Cc1csc(Br)n1 + [H] | 99.9
C-C: [CH2]N + Brc1n[c]cs1 | 99.8
C-H: N[CH]c1csc(Br)n1 + [H] | 79.8
C-Br: NCc1cs[c]n1 + [Br] | 78.4
C-N: [NH2] + [CH2]c1csc(Br)n1 | 74.4

### Fc1nccc(S)n1

C-F: [F] + Sc1ccn[c]n1 | 129.3
C-H: Fc1nc[c]c(S)n1 + [H] | 116.5
C-H: Fc1n[c]cc(S)n1 + [H] | 108.6
S-H: Fc1nccc([S])n1 + [H] | 90.1
C-S: Fc1n[c]ccn1 + [SH] | 86.4

### CCCCCCCCl

C-H: [CH2]CCCCCCCl + [H] | 101.5
C-H: CCCC[CH]CCCl + [H] | 99.4
C-H: CC[CH]CCCCCl + [H] | 99.0
C-H: C[CH]CCCCCCl + [H] | 98.7
C-H: CCC[CH]CCCCl + [H] | 98.7
C-H: CCCCC[CH]CCl + [H] | 98.2
C-H: CCCCCC[CH]Cl + [H] | 97.5
C-C: [CH3] + [CH2]CCCCCCl | 89.6
C-C: [CH2]CCC + [CH2]CCCl | 89.2
C-C: [CH2]CCCC + [CH2]CCl | 89.0
C-C: [CH2]CC + [CH2]CCCCl | 88.7
C-C: [CH2]CCCCC + [CH2]Cl | 88.7
C-C: [CH2]C + [CH2]CCCCCl | 88.5
C-Cl: [CH2]CCCCCC + [Cl] | 85.3

### C=CCC(C)CC#N

C-C: [CH2]C(C)CC=C + [C]#N | 122.7
C-H: [CH]=CCC(C)CC#N + [H] | 111.6
C-H: C=[C]CC(C)CC#N + [H] | 107.8
C-H: [CH2]C(CC#N)CC=C + [H] | 102.7
C-C: [CH]=C + [CH2]C(C)CC#N | 101.6
C-H: C=CC[C](C)CC#N + [H] | 98.7
C-H: C=CCC(C)[CH]C#N + [H] | 94.3
C-C: C=CC[CH]CC#N + [CH3] | 90.7
C-H: C=C[CH]C(C)CC#N + [H] | 86.9
C-C: C=CC[CH]C + [CH2]C#N | 83.8
C-C: [CH2]C=C + C[CH]CC#N | 75.9